**Enthalpies of homolysis (calculated, isolated molecules, 298.15 K, some bonds left out, from a machine-learned potential, ±0.5 kcal/mol)**

**CC(=O)c1nn[nH]n1**

| bond | radicals formed | enthalpy of homolysis (kcal/mol) |
| --- | --- | --- |
| C-C | [CH3] (methyl radical) + O=[C]c1nn[nH]n1 | 88.6 |
| C-H | [CH2]C(=O)c1nn[nH]n1 + [H] (hydrogen atom) | 95.6 |
| C-C | C[C]=O (acetyl radical) + [c]1nn[nH]n1 | 103.9 |
| N-H | CC(=O)C1=N[N]N=N1 + [H] (hydrogen atom) | 113.6 |

**COOCCCC[N+](=O)[O-]**

| bond | radicals formed | enthalpy of homolysis (kcal/mol) |
| --- | --- | --- |
| O-O | C[O] (methoxy radical) + [O]CCCC[N+](=O)[O-] | 38.7 |
| C-N | [CH2]CCCOOC + O=[N+][O-] | 62.8 |
| C-O | [CH3] (methyl radical) + [O]OCCCC[N+](=O)[O-] | 66.7 |
| C-O | CO[O] + [CH2]CCC[N+](=O)[O-] | 69.4 |
| C-C | [CH2]CCOOC + [CH2][N+](=O)[O-] | 91.1 |
| C-C | [CH2]COOC + [CH2]C[N+](=O)[O-] | 92.5 |
| C-H | COOCCC[CH][N+](=O)[O-] + [H] (hydrogen atom) | 95.4 |
| C-H | COOCC[CH]C[N+](=O)[O-] + [H] (hydrogen atom) | 98.4 |
| C-H | COOC[CH]CC[N+](=O)[O-] + [H] (hydrogen atom) | 99.9 |

**C=CCCCCOC(C)=O**

| bond | radicals formed | enthalpy of homolysis (kcal/mol) |
| --- | --- | --- |
| C-C | [CH2]C=C (allyl radical) + [CH2]CCOC(C)=O | 74.9 |
| C-H | C=C[CH]CCCOC(C)=O + [H] (hydrogen atom) | 85.7 |
| C-O | [CH2]CCCC=C + CC([O])=O | 89.4 |
| C-C | [CH2]CCC=C + [CH2]OC(C)=O | 89.6 |
| C-C | [CH2]CC=C + [CH2]COC(C)=O | 90.5 |
| C-C | C=CCCCCO[C]=O + [CH3] (methyl radical) | 94.0 |
| C-H | C=CCCC[CH]OC(C)=O + [H] (hydrogen atom) | 97.8 |
| C-H | [CH2]C(=O)OCCCCC=C + [H] (hydrogen atom) | 98.7 |
| C-H | C=CC[CH]CCOC(C)=O + [H] (hydrogen atom) | 99.7 |
| C-O | C=CCCCC[O] + C[C]=O (acetyl radical) | 99.8 |
| C-H | C=CCC[CH]COC(C)=O + [H] (hydrogen atom) | 100.1 |
| C-C | [CH]=C (vinyl radical) + [CH2]CCCOC(C)=O | 100.4 |
| C-H | C=[C]CCCCOC(C)=O + [H] (hydrogen atom) | 107.7 |
| C-H | [CH]=CCCCCOC(C)=O + [H] (hydrogen atom) | 111.1 |

**CS(=O)(=O)OCc1ccc(C#N)cc1**

| bond | radicals formed | enthalpy of homolysis (kcal/mol) |
| --- | --- | --- |
| C-O | CS([O])(=O)=O + [CH2]c1ccc(C#N)cc1 | 73.2 |
| C-S | [CH3] (methyl radical) + N#Cc1ccc(CO[S](=O)=O)cc1 | 78.1 |
| O-S | C[S](=O)=O + N#Cc1ccc(C[O])cc1 | 80.3 |
| C-H | CS(=O)(=O)O[CH]c1ccc(C#N)cc1 + [H] (hydrogen atom) | 85.6 |
| C-C | [CH2]OS(C)(=O)=O + N#Cc1cc[c]cc1 | 102.3 |
| C-H | [CH2]S(=O)(=O)OCc1ccc(C#N)cc1 + [H] (hydrogen atom) | 105.4 |
| C-H | CS(=O)(=O)OCc1[c]cc(C#N)cc1 + [H] (hydrogen atom) | 113.9 |
| C-H | CS(=O)(=O)OCc1c[c]c(C#N)cc1 + [H] (hydrogen atom) | 114.7 |
| C-C | CS(=O)(=O)OCc1cc[c]cc1 + [C]#N | 131.9 |

**CS(=O)(=O)CNC(=O)OCN**

| bond | radicals formed | enthalpy of homolysis (kcal/mol) |
| --- | --- | --- |
| C-S | C[S](=O)=O + [CH2]NC(=O)OCN | 66.0 |
| C-S | [CH3] (methyl radical) + NCOC(=O)NC[S](=O)=O | 71.6 |
| C-O | CS(=O)(=O)CNC([O])=O + [CH2]N | 91.0 |
| C-N | [CH2]OC(=O)NCS(C)(=O)=O + [NH2] (amino radical) | 92.7 |
| C-H | CS(=O)(=O)[CH]NC(=O)OCN + [H] (hydrogen atom) | 95.0 |
| C-H | CS(=O)(=O)CNC(=O)O[CH]N + [H] (hydrogen atom) | 98.9 |
| C-N | [CH2]S(C)(=O)=O + [NH]C(=O)OCN | 99.7 |
| C-O | CS(=O)(=O)CN[C]=O + NC[O] | 102.0 |
| C-N | CS(=O)(=O)C[NH] + NCO[C]=O | 103.2 |
| C-H | [CH2]S(=O)(=O)CNC(=O)OCN + [H] (hydrogen atom) | 104.3 |
| N-H | CS(=O)(=O)CNC(=O)OC[NH] + [H] (hydrogen atom) | 104.4 |
| N-H | CS(=O)(=O)C[N]C(=O)OCN + [H] (hydrogen atom) | 111.1 |

**N#Cc1cccc(S(=O)(=O)NCBr)c1**

| bond | radicals formed | enthalpy of homolysis (kcal/mol) |
| --- | --- | --- |
| C-Br | [CH2]NS(=O)(=O)c1cccc(C#N)c1 + [Br] (bromine atom) | 66.6 |
| N-S | N#Cc1cccc([S](=O)=O)c1 + [NH]CBr | 75.2 |
| C-S | N#Cc1c[c]ccc1 + O=[S](=O)NCBr | 84.6 |
| C-N | N#Cc1cccc(S([NH])(=O)=O)c1 + [CH2]Br | 90.2 |
| C-H | N#Cc1cccc(S(=O)(=O)N[CH]Br)c1 + [H] (hydrogen atom) | 96.8 |
| N-H | N#Cc1cccc(S(=O)(=O)[N]CBr)c1 + [H] (hydrogen atom) | 106.1 |
| C-H | N#Cc1c[c]cc(S(=O)(=O)NCBr)c1 + [H] (hydrogen atom) | 114.0 |
| C-H | N#Cc1cc[c]c(S(=O)(=O)NCBr)c1 + [H] (hydrogen atom) | 114.7 |
| C-H | N#Cc1[c]ccc(S(=O)(=O)NCBr)c1 + [H] (hydrogen atom) | 115.0 |
| C-H | N#Cc1[c]c(S(=O)(=O)NCBr)ccc1 + [H] (hydrogen atom) | 116.0 |
| C-C | [C]#N + O=S(=O)(NCBr)c1c[c]ccc1 | 132.3 |